# Enthalpies of isomers (calculated, isolated molecules, 298.15 K)

## C13H25NSSi (±1.1 kJ/mol)

isomer,relative enthalpy (kJ/mol)
C[C@@]1([Si](C)(C)C)CN[C@]23SCC[C@@H]2CC[C@@H]31,0
C[C@@]1([Si](C)(C)C)CN[C@@]23SCC[C@H]2CC[C@H]31,3
C[C@@]1([Si](C)(C)C)CN[C@]23SCC[C@@H]2CC[C@H]31,155
C[C@@]1([Si](C)(C)C)CN[C@@]23SCC[C@H]2CC[C@@H]31,165

## C8H10FN (±1.9 kJ/mol)

isomer,relative enthalpy (kJ/mol)
N#CC[C@@H]1C=CCC[C@H]1F,0
N#C[C@@H]1CCC=C[C@H]1CF,15
N#CC[C@@H]1CCC=C1CF,24
N#CC/C=C(/CF)C1CC1,133

## C7H11F2O2P (±0.9 kJ/mol)

isomer,relative enthalpy (kJ/mol)
CP(C)/C=C/C(=O)OCC(F)F,0
CP(C)/C=C\C(=O)OCC(F)F,2

## C13H16N6S (±4 kJ/mol)

isomer,relative enthalpy (kJ/mol)
CCc1cc(Nc2nccn2CNc2cnsc2)c[nH]1,0
CC[C@@H](C)c1cnc(/N=N/c2cc3c([nH]2)CCS3)nn1,168

## C5H12N2O (±0.8 kJ/mol)

isomer,relative enthalpy (kJ/mol)
CO/C(C)=N/CCN,0
CO/C(C)=N\CCN,18

## C9H19N3O3S2 (±1.1 kJ/mol)

isomer,relative enthalpy (kJ/mol)
CN[C@@H](O)[C@@H]1[C@@H]2C[C@](N)(S(N)(=O)=O)CS[C@]12C,0
CN[C@@H](O)[C@@H]1[C@H]2C[C@](N)(S(N)(=O)=O)CS[C@@]12C,1
CN[C@@H](O)[C@H]1[C@@H]2C[C@@](N)(S(N)(=O)=O)CS[C@]12C,4
CN[C@@H](O)[C@H]1[C@@H]2C[C@](N)(S(N)(=O)=O)CS[C@@]12C,100

## C8H13NO (±0.8 kJ/mol)

isomer,relative enthalpy (kJ/mol)
C=C/C=C/N[C@@H](C=C)OC,0
C=C/C=C\N[C@@H](C=C)OC,1

## C15H25F2N3O2 (±1.3 kJ/mol)

isomer,relative enthalpy (kJ/mol)
O=C(N[C@@H]1CCOC[C@@H]1C(F)F)N[C@]12CCC[C@H]1CNCC2,0
O=C(N[C@@H]1CCOC[C@H]1C(F)F)N[C@@]12CCC[C@@H]1CNCC2,3
O=C(N[C@@H]1CCOC[C@H]1C(F)F)N[C@@]12CCC[C@H]1CNCC2,8
O=C(N[C@@H]1CCOC[C@@H]1C(F)F)N[C@]12CCC[C@@H]1CNCC2,13